Calculated reaction thermochemistry (isolated molecules, 298.15 K, ±3 kJ/mol):

reaction: heat of reaction (kJ/mol) | ΔG (kJ/mol)
- CN(C)CCCCN(C)C + ClCl = CN(C)CCC(Cl)CN(C)C + Cl: -132.9 | -130.2
- CN(C)CCCCN(C)C + ClCl = CN(C)CCCC(Cl)N(C)C + Cl: -154.3 | -154.4
- CN(C)CCCCN(C)C + C = CCCCN(C)C + CN(C)C: 16.4 | 6.0
- CN(C)CCCCN(C)C + C = CCCN(C)C + CCN(C)C: 13.1 | -0.1
- Cc1ccc2nc(O)[nH]c2c1 + O[N+](=O)[O-] = Cc1cc2[nH]c(O)nc2cc1[N+](=O)[O-] + O: -122.1 | -112.7
- Cc1ccc2nc(O)[nH]c2c1 + ClCl = Cc1cc(Cl)c2nc(O)[nH]c2c1 + Cl: -119.5 | -117.5
- Cc1ccc2nc(O)[nH]c2c1 + O[N+](=O)[O-] = Cc1ccc2nc(O)[nH]c2c1[N+](=O)[O-] + O: -132.2 | -121.2
- Cc1ccc2nc(O)[nH]c2c1 + ClCl = Oc1nc2ccc(CCl)cc2[nH]1 + Cl: -116.4 | -112.4